**Conformers of CCCO[C@@H]1C[C@H]([C@@](C[C@@H]2CCO2)(C(N)=O)S(N)(=O)=O)CS1 (calculated, isolated molecules, atoms numbered as in the SMILES, hydrogens last, ±0.4 kJ/mol)**

conformer: shape | relative energy (kJ/mol)
- 1: C1-C2-C3-O4 -60°; C2-C3-O4-C5 -116°; C3-O4-C5-C6 -178°; C6-C7-C8-C9 48°; C7-C8-C9-C10 60°; hydrogen bond N15-H···O19 2.03 Å; hydrogen bond N18-H···O4 1.91 Å | 0.00
- 2: C1-C2-C3-O4 -53°; C2-C3-O4-C5 -69°; C3-O4-C5-C6 -74°; C6-C7-C8-C9 -59°; C7-C8-C9-C10 -171°; hydrogen bond N15-H···O19 2.22 Å; hydrogen bond N18-H···O13 1.94 Å | 0.54
- 3: C1-C2-C3-O4 180°; C2-C3-O4-C5 178°; C3-O4-C5-C6 -173°; C6-C7-C8-C9 -166°; C7-C8-C9-C10 -167°; hydrogen bond N15-H···O20 2.05 Å | 8.67
- 4: C1-C2-C3-O4 -174°; C2-C3-O4-C5 -70°; C3-O4-C5-C6 -154°; C6-C7-C8-C9 71°; C7-C8-C9-C10 163°; hydrogen bond N18-H···O13 1.90 Å; hydrogen bond N18-H···O16 2.11 Å | 10.65
- 5: C1-C2-C3-O4 -174°; C2-C3-O4-C5 -70°; C3-O4-C5-C6 -154°; C6-C7-C8-C9 171°; C7-C8-C9-C10 -44°; hydrogen bond N15-H···O19 1.98 Å | 10.99